Electron affinities of radicals, computed (gas phase, 298.15 K, from a machine-learned potential, ±3 kJ/mol)

radical                             anion                                electron affinity (kJ/mol)
[NH]NC1CCC(C(=O)Oc2cncc(NCN)c2)CC1  [NH-]NC1CCC(C(=O)Oc2cncc(NCN)c2)CC1  31
NCNc1cncc(OC(=O)C2CCC([N]N)CC2)c1   NCNc1cncc(OC(=O)C2CCC([N-]N)CC2)c1   38
[NH]CNc1cncc(OC(=O)C2CCC(NN)CC2)c1  [NH-]CNc1cncc(OC(=O)C2CCC(NN)CC2)c1  166
NCNc1cncc(OC(=O)[C]2CCC(NN)CC2)c1   NCNc1cncc(OC(=O)[C-]2CCC(NN)CC2)c1   208
NC[N]c1cncc(OC(=O)C2CCC(NN)CC2)c1   NC[N-]c1cncc(OC(=O)C2CCC(NN)CC2)c1   223